# Calculated conformers (gas phase, atoms numbered as in the SMILES, hydrogens last, from a machine-learned potential, ±0.4 kJ/mol)

## N#CC[C@@H]1C=CCC[C@@H]1c1ccco1

| conformer | shape | energy above the lowest (kJ/mol) |
| --- | --- | --- |
| 1 | C2-C3-C4-C5 64°; C8-C9-C10-C11 -15° | 0.0 |
| 2 | C2-C3-C4-C5 -56°; C8-C9-C10-C11 143° | 2.5 |
| 3 | C2-C3-C4-C5 -176°; C8-C9-C10-C11 120° | 2.6 |
| 4 | C2-C3-C4-C5 -63°; C8-C9-C10-C11 -67° | 4.6 |
| 5 | C2-C3-C4-C5 60°; C8-C9-C10-C11 136° | 5.6 |

## N#CC[C@@H]1C=CCC[C@H]1c1ccco1

| conformer | shape | energy above the lowest (kJ/mol) |
| --- | --- | --- |
| 1 | C2-C3-C4-C5 64°; C8-C9-C10-C11 -120° | 0.0 |
| 2 | C2-C3-C4-C5 -61°; C8-C9-C10-C11 -117° | 1.9 |
| 3 | C2-C3-C4-C5 -61°; C8-C9-C10-C11 33° | 4.6 |
| 4 | C2-C3-C4-C5 -172°; C8-C9-C10-C11 115° | 7.0 |
| 5 | C2-C3-C4-C5 -163°; C8-C9-C10-C11 -111° | 7.8 |